**Enthalpies of isomers, calculated (isolated molecules, 298.15 K)**

C8H11BrClFN4OS (±1.1 kJ/mol)

{"isomer": "CNCN(c1cnsn1)[C@@]1(Cl)[C@H](Br)[C@@]1(F)CO", "relative_enthalpy_kj_per_mol": 6.9}
{"isomer": "CNCN(c1cnsn1)[C@@]1(Cl)[C@@H](Br)[C@]1(F)CO", "relative_enthalpy_kj_per_mol": 2.5}
{"isomer": "CNCN(c1cnsn1)[C@@]1(Cl)[C@H](Br)[C@]1(F)CO", "relative_enthalpy_kj_per_mol": 1.2}
{"isomer": "CNCN(c1cnsn1)[C@@]1(Cl)[C@@H](Br)[C@@]1(F)CO", "relative_enthalpy_kj_per_mol": 0.0}

C4H6F2N4O2 (±2 kJ/mol)

{"isomer": "ONc1nc(CNC(F)F)no1", "relative_enthalpy_kj_per_mol": 70.8}
{"isomer": "CO[C@@H](OC(F)F)n1ncnn1", "relative_enthalpy_kj_per_mol": 0.0}

C6H8N2O3 (±0.9 kJ/mol)

{"isomer": "CC(=O)/C=N\\C(=O)CC(N)=O", "relative_enthalpy_kj_per_mol": 4.7}
{"isomer": "CC(=O)/C=N/C(=O)CC(N)=O", "relative_enthalpy_kj_per_mol": 0.0}